Distorted molecules: calculated positions (Å) and forces (eV/Å, ±0.009); atoms in the order of the SMILES, hydrogens last

**NC(=O)C[C@](N)(O)CC(=O)O**

Energy above the relaxed shape: 0.233 eV

atom x y z Fx Fy Fz
N1 -2.078 -0.728 1.420 -0.038 0.040 -0.033
C2 -1.714 0.371 0.730 0.151 -0.063 0.086
O3 -2.497 1.015 0.043 0.026 0.109 -0.183
C4 -0.261 0.789 0.826 -0.119 0.076 -0.029
C5 0.391 0.696 -0.559 1.014 -0.325 0.068
N6 1.790 1.074 -0.452 0.496 -0.301 0.362
O7 -0.153 1.556 -1.491 -4.359 0.467 0.584
C8 0.341 -0.750 -1.078 0.008 -0.091 0.056
C9 0.875 -1.750 -0.069 -0.011 -0.030 -0.005
O10 0.242 -2.703 0.310 0.001 -0.006 0.015
O11 2.095 -1.492 0.411 -0.016 -0.015 -0.005
H12 -3.005 -1.079 1.249 0.008 -0.011 0.004
H13 -1.380 -1.388 1.717 0.008 -0.011 0.006
H14 -0.241 1.831 1.148 -0.004 0.005 0.006
H15 0.292 0.187 1.546 0.000 0.010 -0.048
H16 2.137 1.242 -1.392 -0.064 -0.010 0.035
H17 1.871 1.953 0.042 -0.013 0.011 0.003
H18 -1.193 1.578 -1.243 2.913 0.083 -0.941
H19 0.929 -0.802 -1.996 -0.004 0.017 0.026
H20 -0.684 -1.025 -1.316 0.002 0.002 0.001
H21 2.338 -0.579 0.133 0.003 0.042 -0.010

Bond to hydrogen, length, relaxed length, force on H away from its neighbour:
N1–H12 1.006 1.006 -0.004
N1–H13 1.005 1.005 0.015
C4–H14 1.091 1.091 0.006
C4–H15 1.089 1.089 -0.037
N6–H16 1.016 1.016 -0.056
N6–H17 1.012 1.012 0.010
O7–H18 1.069 0.973 -3.049
C8–H19 1.091 1.091 -0.025
C8–H20 1.088 1.088 -0.003
O11–H21 0.985 0.985 0.042

**FC(F)/C=C/C=C\C1CC1**

Energy above the relaxed shape: 9.547 eV

atom x y z Fx Fy Fz
F1 3.399 -0.094 2.777 1.937 -1.120 2.072
C2 2.406 -1.033 2.491 5.948 20.183 -20.860
F3 1.979 -1.740 3.159 -7.085 -19.565 18.775
C4 1.322 -0.047 2.230 -3.980 3.040 -5.437
C5 0.641 0.172 0.894 3.714 -0.679 8.969
C6 -0.380 1.054 0.829 -5.977 3.174 -1.936
C7 -1.173 1.145 -0.353 0.581 3.002 0.163
C8 -0.735 0.523 -1.688 2.871 1.730 2.956
C9 -1.790 0.191 -2.523 -1.466 -2.347 -7.057
C10 -1.019 -1.018 -1.853 -5.257 17.014 0.325
H11 2.655 -1.297 1.421 0.768 -1.191 1.046
H12 0.994 0.635 3.029 0.187 -0.560 -0.126
H13 1.014 -0.345 0.128 1.006 -1.917 -3.116
H14 -0.849 1.681 1.692 1.544 -1.374 -1.250
H15 -1.963 2.151 -0.550 2.146 -3.229 1.011
H16 0.180 1.134 -2.120 -1.714 -1.856 0.710
H17 -1.531 0.278 -3.785 -0.969 -0.142 3.781
H18 -2.881 0.290 -2.324 1.190 0.092 0.106
H19 -1.582 -1.304 -1.188 -5.337 -2.809 7.269
H20 -0.542 -1.643 -2.167 9.892 -11.448 -7.401

Bond to hydrogen, length, relaxed length, force on H away from its neighbour:
C2–H11 1.130 1.089 -0.543
C4–H12 1.101 1.083 -0.494
C5–H13 0.997 1.085 3.766
C6–H14 1.165 1.083 -2.286
C7–H15 1.294 1.084 -3.974
C8–H16 1.182 1.084 -2.546
C9–H17 1.291 1.080 -3.899
C9–H18 1.113 1.080 -1.139
C10–H19 0.917 1.079 9.424
C10–H20 0.847 1.079 16.770